## Isomers, calculated (isolated molecules, 298.15 K)

### C5H8N2OS (±0.19 kcal/mol)

| isomer | enthalpy above the lowest of these (kcal/mol) |
| --- | --- |
| CS/C(CCC#N)=N/O | 0.0 |
| CS/C(CCC#N)=N\O | 2.3 |

### C7H10F2 (±0.19 kcal/mol)

| isomer | enthalpy above the lowest of these (kcal/mol) |
| --- | --- |
| FC(F)/C=C/C1CCC1 | 0.0 |
| FC(F)/C=C\C1CCC1 | 2.0 |

### C12H11F3OSi (±0.3 kcal/mol)

| isomer | enthalpy above the lowest of these (kcal/mol) |
| --- | --- |
| C=C/C=C(/C(=O)[SiH3])c1ccc(C(F)(F)F)cc1 | 0.0 |
| C=C/C=C(\C(=O)[SiH3])c1ccc(C(F)(F)F)cc1 | 2.1 |

### C6H10ClN7O2 (±0.3 kcal/mol)

| isomer | enthalpy above the lowest of these (kcal/mol) |
| --- | --- |
| CN(Cc1nn[nH]n1)C(=O)[C@H](Cl)N/C=N\O | 0.0 |
| CN(Cc1nn[nH]n1)C(=O)[C@H](Cl)N/C=N/O | 2.9 |

### C16H13N3O2 (±0.9 kcal/mol)

| isomer | enthalpy above the lowest of these (kcal/mol) |
| --- | --- |
| COc1ccnc(C(=O)Nc2cccc3ccncc23)c1 | 0.0 |
| CC(=O)c1cnc(Oc2cccc3cccnc23)c(C)n1 | 8.3 |
| N#Cc1ccnc(C(=O)OC[C@H]2CCc3ncccc32)c1 | 10.7 |
| c1ccc2nc(OC[C@H]3Cc4ncncc4O3)ccc2c1 | 13.4 |
| Cc1c(C(N)=O)cnnc1Oc1ccc2ccccc2c1 | 15.6 |
| O=C(Nc1cccnn1)c1cccc2cc(CO)ccc12 | 16.7 |
| O=C(Nc1ccc2c(c1)CCC2)c1noc2cnccc12 | 24.8 |

### C7H8O2 (±0.19 kcal/mol)

| isomer | enthalpy above the lowest of these (kcal/mol) |
| --- | --- |
| C#CCCC(=O)/C=C\O | 0.0 |
| C#CCCC(=O)/C=C/O | 8.0 |

### C8H9F3O3 (±0.2 kcal/mol)

| isomer | enthalpy above the lowest of these (kcal/mol) |
| --- | --- |
| CC(=O)C/C=C\C(=O)COC(F)(F)F | 0.0 |
| CC(=O)C/C=C/C(=O)COC(F)(F)F | 0.3 |

### C9H16O4S (±0.2 kcal/mol)

| isomer | enthalpy above the lowest of these (kcal/mol) |
| --- | --- |
| CC(C)(C)[C@H]1C[C@H](S(C)(=O)=O)C(=O)O1 | 0.0 |
| CC(C)(C)[C@H]1C[C@@H](S(C)(=O)=O)C(=O)O1 | 0.8 |